## Electron affinities of radicals, calculated (isolated molecules, 298.15 K, ±0.02 eV)

radical: anion, electron affinity (eV)
- [NH]C(=O)C1C=CCOO1: [NH-]C(=O)C1C=CCOO1, 3.139